# Geometry (computed, isolated molecules, Å, at the energy minimum)

## C#CC[C@H]1C=CCC1, C8H10

Rotational constants (GHz): 5.477, 1.211, 1.041

18
C#CC[C@H]1C=CCC1
C -2.0368 -0.4765 -0.9383
H -0.2066 -1.5665 -1.2773
C -0.8082 -1.2461 -0.4237
H -2.3479 -0.8014 -1.9309
H -2.0987 1.7647 -1.3790
C 0.0077 -0.2259 0.3908
H 3.4242 2.0016 2.3357
H -2.8980 -0.6058 -0.2772
H 1.8151 -0.3714 -0.7670
C -1.5649 0.9534 -0.9049
H -1.0666 -2.1336 0.1513
C -0.4561 1.0912 -0.1764
H -0.2602 -0.2759 1.4515
H 1.7578 -1.4709 0.6016
H 0.0478 2.0238 0.0347
C 2.2871 0.4957 1.0796
C 1.5174 -0.4555 0.2805
C 2.8869 1.2990 1.7491

## C#CC[C@H]1CCC=C1C#C, C10H10

Rotational constants (GHz): 1.863, 1.027, 0.683

20
C#CC[C@H]1CCC=C1C#C
H 3.5814 -2.1836 1.8101
C 0.0533 2.5143 0.7517
H -1.0947 4.4108 1.2250
C -0.5630 3.5197 1.0024
H -2.1287 0.7072 -0.5099
C 1.6846 -1.6258 0.6949
C 2.6953 -1.9119 1.2924
H -0.7220 -0.0163 1.3010
H 1.4998 1.0753 1.2278
H -2.3040 -1.6887 -0.8595
H 1.3015 1.3772 -0.4901
C -1.4310 -1.2224 -1.3251
H -1.5880 -1.2624 -2.4026
C 0.7583 1.2702 0.4516
C -0.2020 0.0856 0.3430
H 0.1088 -2.9139 -1.2338
C -0.1803 -1.9310 -0.8907
H -0.7551 0.8087 -1.6026
C 0.4958 -1.2231 0.0258
C -1.2101 0.2098 -0.8112

## C#CC[C@H]1CCC=C1C1CCC1, C12H16

Rotational constants (GHz): 1.426, 0.606, 0.453

28
C#CC[C@H]1CCC=C1C1CCC1
H 1.4859 1.4898 -1.8263
C 1.8443 -0.7654 -1.8703
C 0.1778 -1.1331 -0.1162
H -1.8279 -1.4246 -0.8462
C -1.2639 -1.6139 0.0706
C -0.4581 3.0468 1.5974
H 0.1684 -2.1184 -2.0251
H -1.5609 1.2301 0.0874
C -1.3293 -3.0374 0.3953
C -1.3463 -4.2116 0.6689
C -0.2436 1.5288 1.7793
H -1.5018 3.3163 1.7517
H 1.9400 -0.8532 -2.9525
C 1.1982 0.5225 -1.4370
H -1.3678 -5.2446 0.9115
C 0.9091 -1.8311 -1.2753
H -1.7477 -1.0474 0.8685
H 0.9233 2.9940 -0.0944
H -0.7097 3.4475 -0.6259
H 1.4249 -2.7362 -0.9625
H 0.7058 -1.3041 0.8295
H 0.1721 3.7204 2.1724
H 0.7953 1.3029 2.0205
C -0.4880 1.3697 0.2528
C 0.2849 0.3338 -0.4791
H 2.8540 -0.8406 -1.4565
H -0.8973 0.9930 2.4647
C -0.1419 2.8660 0.0966

## C#CC[C@H]1CCC=C1COC, C10H14O

Rotational constants (GHz): 1.372, 0.920, 0.690

25
C#CC[C@H]1CCC=C1COC
C 0.8217 0.4700 -0.0922
C -0.4954 2.2552 -1.2385
H 1.2044 -0.2146 2.8094
C 0.6349 1.3343 -1.3451
H -2.2656 3.6571 -1.0361
C -0.3937 -0.3436 0.2897
C 1.1139 1.2636 1.1916
O -0.4043 -1.8703 -1.5831
C -1.2074 -1.0592 -0.7384
C 0.1426 -2.9730 -0.8944
H 0.0640 1.0821 3.1157
H -1.3413 -0.9216 2.1210
H 0.6094 2.2285 1.1213
C 0.4777 0.4487 2.3313
H 1.6460 -0.2173 -0.3129
H -1.6943 -0.3441 -1.4018
C -0.5672 -0.3616 1.6130
C -1.4389 2.9973 -1.1246
H 1.5454 1.9076 -1.5276
H 2.1770 1.4478 1.3382
H 0.7876 -2.6563 -0.0701
H 0.7281 -3.5394 -1.6126
H -0.6487 -3.6121 -0.4897
H 0.4877 0.6842 -2.2092
H -1.9834 -1.6633 -0.2547

## C#CC[C@H]1CCC=C1Oc1ccccc1, C14H14O

Rotational constants (GHz): 1.118, 0.393, 0.349

29
C#CC[C@H]1CCC=C1Oc1ccccc1
C 3.6306 -2.0633 -0.1002
C -2.1704 0.5447 -0.3531
C -0.8200 2.3593 -1.3294
H -0.6918 1.4321 3.8433
H 1.0619 1.0464 -1.3351
C -2.7133 0.0944 1.0098
C 1.5018 -2.1617 -1.2305
H 1.2370 -0.3783 1.6383
C -0.7372 0.1596 -0.5671
C 0.0160 1.1325 -1.0833
C 1.7096 -0.9662 0.8636
H 3.2941 -3.0857 -1.9571
C 3.0570 -1.2999 0.9137
C -1.2634 1.0503 3.0344
H -2.0574 2.5407 0.4304
H -3.0080 2.4515 -1.0506
C -1.9280 0.6095 2.1301
H 4.6782 -2.3236 -0.0536
C -2.1204 2.0689 -0.5505
H 3.6592 -0.9688 1.7479
C 2.8525 -2.4935 -1.1685
O -0.4073 -1.1225 -0.2409
H -2.7901 0.0662 -1.1179
H -3.7472 0.4277 1.1137
C 0.9475 -1.4045 -0.2114
H -0.3388 3.2729 -0.9801
H -1.0117 2.4897 -2.3976
H -2.7169 -0.9949 1.0525
H 0.8764 -2.4836 -2.0506

## C1=C(C2CC2)CCC1, C8H12

Rotational constants (GHz): 5.008, 1.322, 1.150

20
C1=C(C2CC2)CCC1
H -0.6712 -2.7651 1.0123
C 0.7977 -0.8187 -0.5751
C -0.2575 2.4521 -0.3777
H -0.3781 0.0758 2.0133
C -0.6919 -0.6192 1.2283
C -0.2348 -0.1043 -0.1160
H -1.9290 1.0779 -0.7677
H 1.3197 -0.6208 -1.5009
H -0.9326 3.2769 -0.2078
C 0.0089 -1.9824 1.3480
C -0.1471 1.8947 -1.7691
C 1.2055 -1.9077 0.3805
H -1.7781 -0.6980 1.2942
H 0.8235 1.5529 -2.0937
H 2.1272 -1.6319 0.9011
H 0.6363 2.4519 0.2281
H 1.3974 -2.8588 -0.1165
C -0.8478 1.1001 -0.7087
H -0.7527 2.3435 -2.5410
H 0.3045 -2.2187 2.3683